# Deprotonation enthalpies, calculated (isolated molecules, 298.15 K, ±0.6 kcal/mol)

## C#CC1CC1

| ion formed | atom | deprotonation enthalpy (kcal/mol) |
| --- | --- | --- |
| [C-]#CC1CC1 | C | 380.4 |

## CN(C)C(N)(O)Cc1ccco1

| ion formed | atom | deprotonation enthalpy (kcal/mol) |
| --- | --- | --- |
| CN(C)C(N)([O-])Cc1ccco1 | O | 360.0 |
| CN(C)C([NH-])(O)Cc1ccco1 | N | 375.8 |

## Oc1cccc(Cc2cccc3nccnc23)c1

| ion formed | atom | deprotonation enthalpy (kcal/mol) |
| --- | --- | --- |
| [O-]c1cccc(Cc2cccc3nccnc23)c1 | O | 344.9 |

## CCc1c[nH]c2cc(C#N)ccc12

| ion formed | atom | deprotonation enthalpy (kcal/mol) |
| --- | --- | --- |
| CCc1c[n-]c2cc(C#N)ccc12 | N | 337.0 |

## Oc1ccnc(Cc2ccccc2)n1

| ion formed | atom | deprotonation enthalpy (kcal/mol) |
| --- | --- | --- |
| [O-]c1ccnc(Cc2ccccc2)n1 | O | 335.9 |

## CN(C)CC=Cc1cccc(S(C)(=O)=O)c1

| ion formed | atom | deprotonation enthalpy (kcal/mol) |
| --- | --- | --- |
| [CH2-]S(=O)(=O)c1cccc(C=CCN(C)C)c1 | C | 362.3 |